Reaction enthalpies from bond strengths, calculated (isolated molecules, 298.15 K, bond dissociation enthalpies in kcal/mol, from a machine-learned potential, ±0.5 kcal/mol):

O=[N+]([O-])C1(C(F)F)CN1 + hydrogen chloride (Cl) → O=[N+]([O-])C1(C(F)F)NC1Cl + hydrogen ([H][H]); broken C-H in O=[N+]([O-])C1(C(F)F)CN1 105.9, Cl-H in hydrogen chloride (Cl) 103.0; formed C-Cl in O=[N+]([O-])C1(C(F)F)NC1Cl 85.8, H-H in hydrogen ([H][H]) 104.1; ΔH 208.9 - 189.9 = 19.0 kcal/mol